**Computed tautomers (gas phase, 298.15 K, from a machine-learned potential, ±3 kJ/mol)**

tautomer A	tautomer B	ΔH (A to B) (kJ/mol)	ΔG (A to B) (kJ/mol)
O=NCOc1nnon1	ON=COc1nnon1	-61.1	-62.2
ON=CSc1nnn[nH]1	ON=CSc1nn[nH]n1	-5.0	-4.6
O=NCSc1nnn[nH]1	ON=CSc1nn[nH]n1	-73.2	-73.0
O=NCSc1nn[nH]n1	ON=CSc1nn[nH]n1	-74.9	-74.1
O=NCc1c2cnccc2nc2c(=NO)[nH]ncc12	ON=Cc1c2cnccc2nc2c(NO)nncc12	-44.1	-41.6
ON=C1N=NC=c2c1nc1ccncc1c2=CNO	ON=Cc1c2cnccc2nc2c(NO)nncc12	-118.6	-122.1
ON=C=c1c2c(nc3ccncc13)C(=NO)NNC=2	ON=Cc1c2cnccc2nc2c(NO)nncc12	-150.4	-146.5
ON=C=c1c2c(nc3c(NO)nncc13)C=CNC=2	ON=Cc1c2cnccc2nc2c(NO)nncc12	-111.8	-109.0